Calculated bond dissociation enthalpies (isolated molecules, 298.15 K, machine-learned potential, ±0.5 kcal/mol)

N#Cn1nc(C(=O)OC=O)cc1CO:

bond: radicals formed; bond dissociation enthalpy (kcal/mol)
- C-O: [CH2]c1cc(C(=O)OC=O)nn1C#N + [OH]; 79.2
- C-H: N#Cn1nc(C(=O)OC=O)cc1[CH]O + [H]; 82.4
- C-O: N#Cn1nc(C([O])=O)cc1CO + [CH]=O; 92.4
- C-O: N#Cn1nc([C]=O)cc1CO + [O]C=O; 93.7
- C-H: N#Cn1nc(C(=O)O[C]=O)cc1CO + [H]; 97.7
- O-H: N#Cn1nc(C(=O)OC=O)cc1C[O] + [H]; 106.3
- C-C: N#Cn1n[c]cc1CO + O=[C]OC=O; 107.5
- C-N: [C]#N + O=COC(=O)C1=N[N]C(CO)=C1; 109.0
- C-C: N#Cn1[c]cc(C(=O)OC=O)n1 + [CH2]O; 109.0
- C-H: N#Cn1nc(C(=O)OC=O)[c]c1CO + [H]; 122.5

N#Cn1nc(CBr)nc1C(Br)CCO:

- C-Br: N#Cn1nc(CBr)nc1[CH]CCO + [Br]; 57.3
- C-Br: [CH2]c1nc(C(Br)CCO)n(C#N)n1 + [Br]; 59.0
- C-C: N#Cn1nc(CBr)nc1[CH]Br + [CH2]CO; 83.7
- C-C: [CH2]C(Br)c1nc(CBr)nn1C#N + [CH2]O; 86.5
- C-H: N#Cn1nc(CBr)nc1[C](Br)CCO + [H]; 90.3
- C-H: N#Cn1nc([CH]Br)nc1C(Br)CCO + [H]; 91.2
- C-H: N#Cn1nc(CBr)nc1C(Br)C[CH]O + [H]; 94.9
- C-O: [CH2]CC(Br)c1nc(CBr)nn1C#N + [OH]; 95.2
- C-H: N#Cn1nc(CBr)nc1C(Br)[CH]CO + [H]; 98.5
- O-H: N#Cn1nc(CBr)nc1C(Br)CC[O] + [H]; 106.0
- C-N: [C]#N + OCCC(Br)C1=NC(CBr)=N[N]1; 106.3
- C-C: N#Cn1n[c]nc1C(Br)CCO + [CH2]Br; 110.2
- C-C: N#Cn1[c]nc(CBr)n1 + OCC[CH]Br; 112.1

N#Cn1nccc1CCCn1nnnc1NN:

- N-N: N#Cn1nccc1CCCn1nnnc1[NH] + [NH2]; 56.9
- N-H: N#Cn1nccc1CCCn1nnnc1[N]N + [H]; 74.9
- C-C: [CH2]c1ccnn1C#N + [CH2]Cn1nnnc1NN; 80.4
- N-H: N#Cn1nccc1CCCn1nnnc1N[NH] + [H]; 82.8
- C-N: [CH2]CCc1ccnn1C#N + NNC1=NN=N[N]1; 83.4
- C-H: N#Cn1nccc1[CH]CCn1nnnc1NN + [H]; 86.8
- C-C: [CH2]Cc1ccnn1C#N + [CH2]n1nnnc1NN; 89.3
- C-H: N#Cn1nccc1CC[CH]n1nnnc1NN + [H]; 95.5
- C-N: N#Cn1nccc1CCCn1[c]nnn1 + [NH]N; 96.3
- C-H: N#Cn1nccc1C[CH]Cn1nnnc1NN + [H]; 100.9
- C-N: [C]#N + NNc1nnnn1CCCC1=CC=N[N]1; 111.2
- C-C: N#Cn1[c]ccn1 + [CH2]CCn1nnnc1NN; 116.5
- C-H: N#Cn1n[c]cc1CCCn1nnnc1NN + [H]; 117.9
- C-H: N#Cn1nc[c]c1CCCn1nnnc1NN + [H]; 121.5

N#Cn1ncnc1Cl:

- C-Cl: N#Cn1[c]ncn1 + [Cl]; 99.7
- C-N: [C]#N + ClC1=NC=N[N]1; 104.3
- C-H: N#Cn1n[c]nc1Cl + [H]; 119.7

N#Cn1ncnn1:

- C-N: [C]#N + C1=N[N]N=N1; 109.6
- C-H: N#Cn1n[c]nn1 + [H]; 122.8

N#Cn1nnc(CCCO)c1Br:

- C-C: [CH2]c1nnn(C#N)c1Br + [CH2]CO; 81.9
- C-Br: N#Cn1[c]c(CCCO)nn1 + [Br]; 87.6
- C-C: [CH2]Cc1nnn(C#N)c1Br + [CH2]O; 89.1
- C-H: N#Cn1nnc([CH]CCO)c1Br + [H]; 91.2
- C-H: N#Cn1nnc(CC[CH]O)c1Br + [H]; 95.5
- C-O: [CH2]CCc1nnn(C#N)c1Br + [OH]; 95.8
- C-H: N#Cn1nnc(C[CH]CO)c1Br + [H]; 100.1
- C-N: [C]#N + OCCCC1=C(Br)[N]N=N1; 100.6
- O-H: N#Cn1nnc(CCC[O])c1Br + [H]; 106.0
- C-C: N#Cn1nn[c]c1Br + [CH2]CCO; 116.8

N#Cn1nnc(O)n1:

- O-H: N#Cn1nnc([O])n1 + [H]; 94.1
- C-N: [C]#N + OC1=N[N]N=N1; 100.4
- C-O: N#Cn1n[c]nn1 + [OH]; 123.0

N#Cn1nncc1Cl:

- C-Cl: N#Cn1[c]cnn1 + [Cl]; 100.9
- C-N: [C]#N + ClC1=CN=N[N]1; 101.6
- C-H: N#Cn1nn[c]c1Cl + [H]; 121.8